**Enthalpies of isomers (calculated, gas phase, 298.15 K, from a machine-learned potential, ±0.4 kcal/mol)**

**C8H10O**

isomer	enthalpy above the lowest of these (kcal/mol)
C#C/C=C\COCC=C	49.6
C=CC(=C)/C=C/[C@H]1CO1	35.2
C#C[C@H](C=O)CCC=C	31.6
C=C/C=C/C=C/C(C)=O	0.0

**C15H24BNO3S**

isomer	enthalpy above the lowest of these (kcal/mol)
CC(=O)c1c[nH]cc1S[C@H]1CCC[C@]1(B(O)O)C(C)(C)C	0.2
CC(=O)c1c[nH]cc1S[C@H]1CCC[C@@]1(B(O)O)C(C)(C)C	0.0